## Electron affinities of radicals, calculated (isolated molecules, 298.15 K, ±2 kJ/mol)

radical	anion	electron affinity (kJ/mol)
CS(=O)(=O)COc1cccc([NH])c1	CS(=O)(=O)COc1cccc([NH-])c1	207.7
CS(=O)(=O)[CH]Oc1cccc(N)c1	CS(=O)(=O)[CH-]Oc1cccc(N)c1	208.6
CS(=O)(=O)[CH]Oc1cccc(O)c1	CS(=O)(=O)[CH-]Oc1cccc(O)c1	222.1
[CH2]S(=O)(=O)COc1cccc(N)c1	[CH2-]S(=O)(=O)COc1cccc(N)c1	245.4
[CH2]S(=O)(=O)COc1cccc(O)c1	[CH2-]S(=O)(=O)COc1cccc(O)c1	248.1
CS(=O)(=O)COc1cccc([O])c1	CS(=O)(=O)COc1cccc([O-])c1	272.1